**Electron affinities of radicals, computed (gas phase, 298.15 K, machine-learned potential, ±0.5 kcal/mol)**

radical: anion, electron affinity (kcal/mol)
C=CC=C[CH]C(N)=O: C=CC=C[CH-]C(N)=O, 40.7
C=CC=CCC([NH])=O: C=CC=CCC([NH-])=O, 69.8